Computed conformers of N#Cc1ccc([C@H]2N[C@@H]2c2ccccc2)cc1 (gas phase, atoms numbered as in the SMILES, hydrogens last, ±0.4 kJ/mol):

conformer: shape | energy above the lowest (kJ/mol)
- 1: C5-C6-C7-N8 169°; N8-C9-C10-C11 88° | 0.00
- 2: C5-C6-C7-N8 -88°; N8-C9-C10-C11 165° | 3.76